Calculated enthalpies of isomers of C3H9BO3SSi (isolated molecules, 298.15 K, ±0.4 kcal/mol)

{"isomer": "O=C(C[SiH3])SCB(O)O", "relative_enthalpy_kcal_per_mol": 0.0}
{"isomer": "O=C(CB(O)O)SC[SiH3]", "relative_enthalpy_kcal_per_mol": 0.1}